**Calculated deprotonation enthalpies of ON=Cn1cnnn1 (gas phase, 298.15 K, machine-learned potential, ±0.02 eV)**

| ion formed | atom | deprotonation enthalpy (eV) |
| --- | --- | --- |
| [O-]N=Cn1cnnn1 | O | 14.533 |